Isomers (computed, gas phase, 298.15 K, machine-learned potential, ±0.011 eV)

**C15H22**

| isomer | enthalpy above the lowest of these (eV) |
| --- | --- |
| C[C@@H]1CCCC[C@H](Cc2ccccc2)C1 | 0.000 |
| C[C@@H]1CCCC[C@@H](Cc2ccccc2)C1 | 0.004 |

**C16H19NO**

| isomer | enthalpy above the lowest of these (eV) |
| --- | --- |
| C=C(CO/C=C/c1ccc(C#N)cc1)C(C)(C)C | 0.032 |
| C=C(CO/C=C\c1ccc(C#N)cc1)C(C)(C)C | 0.000 |

**C14H17NO**

| isomer | enthalpy above the lowest of these (eV) |
| --- | --- |
| C=C[C@@H](N/C=C/C(=C)C)Oc1ccccc1 | 0.000 |
| C=C[C@@H](N/C=C\C(=C)C)Oc1ccccc1 | 0.066 |

**C10H15N3O3**

| isomer | enthalpy above the lowest of these (eV) |
| --- | --- |
| OCCc1noc(/N=C/[C@@H]2CCCCO2)n1 | 0.000 |
| OCCc1noc(/N=C\[C@@H]2CCCCO2)n1 | 0.061 |